Computed bond dissociation enthalpies (gas phase, 298.15 K, from a machine-learned potential, ±0.03 eV)

**CC(C)c1cc(C#N)cc(C=O)c1**

bond: radicals formed; bond dissociation enthalpy (eV)
C-C: CC(C)c1c[c]cc(C=O)c1 + [C]#N; 5.767
C-H: CC(C)c1cc(C#N)[c]c(C=O)c1 + [H]; 5.007
C-H: CC(C)c1[c]c(C#N)cc(C=O)c1 + [H]; 4.942
C-H: CC(C)c1[c]c(C=O)cc(C#N)c1 + [H]; 4.919
C-C: C[CH]C + N#Cc1c[c]cc(C=O)c1; 4.447
C-H: [CH2]C(C)c1cc(C#N)cc(C=O)c1 + [H]; 4.413
C-C: CC(C)c1c[c]cc(C#N)c1 + [CH]=O; 4.274
C-H: CC(C)c1cc([C]=O)cc(C#N)c1 + [H]; 3.964
C-H: C[C](C)c1cc(C#N)cc(C=O)c1 + [H]; 3.764
C-C: [CH3] + C[CH]c1cc(C#N)cc(C=O)c1; 3.339

**CC(C)c1cc(C#N)cc(S(C)(=O)=O)c1**

C-C: CC(C)c1c[c]cc(S(C)(=O)=O)c1 + [C]#N; 5.740
C-H: CC(C)c1cc(C#N)[c]c(S(C)(=O)=O)c1 + [H]; 5.044
C-H: CC(C)c1[c]c(C#N)cc(S(C)(=O)=O)c1 + [H]; 4.952
C-H: CC(C)c1[c]c(S(C)(=O)=O)cc(C#N)c1 + [H]; 4.947
C-H: [CH2]S(=O)(=O)c1cc(C#N)cc(C(C)C)c1 + [H]; 4.528
C-C: C[CH]C + CS(=O)(=O)c1c[c]cc(C#N)c1; 4.470
C-H: [CH2]C(C)c1cc(C#N)cc(S(C)(=O)=O)c1 + [H]; 4.420
C-H: C[C](C)c1cc(C#N)cc(S(C)(=O)=O)c1 + [H]; 3.754
C-S: CC(C)c1c[c]cc(C#N)c1 + C[S](=O)=O; 3.555
C-C: [CH3] + C[CH]c1cc(C#N)cc(S(C)(=O)=O)c1; 3.337
C-S: CC(C)c1cc(C#N)cc([S](=O)=O)c1 + [CH3]; 3.136

**CC(C)c1cc(C(C)(C)C)cc(C(C)(C)C)c1**

C-H: CC(C)c1[c]c(C(C)(C)C)cc(C(C)(C)C)c1 + [H]; 4.800
C-H: CC(C)c1cc(C(C)(C)C)[c]c(C(C)(C)C)c1 + [H]; 4.776
C-H: [CH2]C(C)(C)c1cc(C(C)C)cc(C(C)(C)C)c1 + [H]; 4.425
C-H: [CH2]C(C)c1cc(C(C)(C)C)cc(C(C)(C)C)c1 + [H]; 4.396
C-C: C[CH]C + CC(C)(C)c1c[c]cc(C(C)(C)C)c1; 4.348
C-C: CC(C)c1c[c]cc(C(C)(C)C)c1 + C[C](C)C; 4.247
C-H: C[C](C)c1cc(C(C)(C)C)cc(C(C)(C)C)c1 + [H]; 3.775
C-C: [CH3] + C[CH]c1cc(C(C)(C)C)cc(C(C)(C)C)c1; 3.309
C-C: C[C](C)c1cc(C(C)C)cc(C(C)(C)C)c1 + [CH3]; 3.305

**CC(C)c1cc(CN)cc(C2CC2)c1**

C-H: CC(C)c1[c]c(CN)cc(C2CC2)c1 + [H]; 4.888
C-C: CC(C)c1c[c]cc(CN)c1 + [CH]1CC1; 4.872
C-H: CC(C)c1cc(CN)[c]c(C2CC2)c1 + [H]; 4.871
C-H: CC(C)c1[c]c(C2CC2)cc(CN)c1 + [H]; 4.838
C-H: CC(C)c1cc(CN)cc(C2[CH]C2)c1 + [H]; 4.723
C-H: [CH2]C(C)c1cc(CN)cc(C2CC2)c1 + [H]; 4.399
C-C: C[CH]C + NCc1c[c]cc(C2CC2)c1; 4.358
N-H: CC(C)c1cc(C[NH])cc(C2CC2)c1 + [H]; 4.349
C-H: CC(C)c1cc(CN)cc([C]2CC2)c1 + [H]; 4.228
C-C: CC(C)c1c[c]cc(C2CC2)c1 + [CH2]N; 4.116
C-H: C[C](C)c1cc(CN)cc(C2CC2)c1 + [H]; 3.770
C-H: CC(C)c1cc([CH]N)cc(C2CC2)c1 + [H]; 3.480
C-C: [CH3] + C[CH]c1cc(CN)cc(C2CC2)c1; 3.364
C-N: [CH2]c1cc(C(C)C)cc(C2CC2)c1 + [NH2]; 3.165

**CC(C)c1cc(CO)cc(C(N)=O)c1**

C-H: CC(C)c1[c]c(CO)cc(C(N)=O)c1 + [H]; 4.866
C-H: CC(C)c1cc(CO)[c]c(C(N)=O)c1 + [H]; 4.840
N-H: CC(C)c1cc(CO)cc(C([NH])=O)c1 + [H]; 4.803
C-H: CC(C)c1[c]c(C(N)=O)cc(CO)c1 + [H]; 4.789
O-H: CC(C)c1cc(C[O])cc(C(N)=O)c1 + [H]; 4.545
C-H: [CH2]C(C)c1cc(CO)cc(C(N)=O)c1 + [H]; 4.401
C-C: C[CH]C + NC(=O)c1c[c]cc(CO)c1; 4.385
C-C: CC(C)c1c[c]cc(CO)c1 + N[C]=O; 4.365
C-C: CC(C)c1c[c]cc(C(N)=O)c1 + [CH2]O; 4.303
C-N: CC(C)c1cc([C]=O)cc(CO)c1 + [NH2]; 4.249
C-H: C[C](C)c1cc(CO)cc(C(N)=O)c1 + [H]; 3.752
C-H: CC(C)c1cc([CH]O)cc(C(N)=O)c1 + [H]; 3.599
C-O: [CH2]c1cc(C(N)=O)cc(C(C)C)c1 + [OH]; 3.529
C-C: [CH3] + C[CH]c1cc(CO)cc(C(N)=O)c1; 3.317

**CC(C)c1cc(N)cc(C#N)c1**

C-C: CC(C)c1c[c]cc(N)c1 + [C]#N; 5.824
C-H: CC(C)c1cc(N)[c]c(C#N)c1 + [H]; 5.003
C-H: CC(C)c1[c]c(C#N)cc(N)c1 + [H]; 4.978
C-H: CC(C)c1[c]c(N)cc(C#N)c1 + [H]; 4.915
C-N: CC(C)c1c[c]cc(C#N)c1 + [NH2]; 4.556
C-H: [CH2]C(C)c1cc(N)cc(C#N)c1 + [H]; 4.410
C-C: C[CH]C + N#Cc1c[c]cc(N)c1; 4.409
N-H: CC(C)c1cc([NH])cc(C#N)c1 + [H]; 4.014
C-H: C[C](C)c1cc(N)cc(C#N)c1 + [H]; 3.769
C-C: [CH3] + C[CH]c1cc(N)cc(C#N)c1; 3.343

**CCc1cc(C(=O)O)cc([N+](=O)[O-])c1**

C-H: CCc1cc(C(=O)O)[c]c([N+](=O)[O-])c1 + [H]; 5.074
C-H: CCc1[c]c([N+](=O)[O-])cc(C(=O)O)c1 + [H]; 5.007
C-H: CCc1[c]c(C(=O)O)cc([N+](=O)[O-])c1 + [H]; 4.970
O-H: CCc1cc(C([O])=O)cc([N+](=O)[O-])c1 + [H]; 4.793
C-O: CCc1cc([C]=O)cc([N+](=O)[O-])c1 + [OH]; 4.780
C-C: CCc1c[c]cc([N+](=O)[O-])c1 + O=[C]O; 4.615
C-C: [CH2]C + O=C(O)c1c[c]cc([N+](=O)[O-])c1; 4.517
C-H: [CH2]Cc1cc(C(=O)O)cc([N+](=O)[O-])c1 + [H]; 4.422
C-H: C[CH]c1cc(C(=O)O)cc([N+](=O)[O-])c1 + [H]; 3.806
C-C: [CH3] + [CH2]c1cc(C(=O)O)cc([N+](=O)[O-])c1; 3.411
C-N: CCc1c[c]cc(C(=O)O)c1 + O=[N+][O-]; 3.163

**CCc1cc(C(=O)OC)cc(N(C)C)c1**

C-H: CCc1[c]c(C(=O)OC)cc(N(C)C)c1 + [H]; 4.967
C-H: CCc1cc(C(=O)OC)[c]c(N(C)C)c1 + [H]; 4.884
C-H: CCc1[c]c(N(C)C)cc(C(=O)OC)c1 + [H]; 4.822
C-C: CCc1c[c]cc(N(C)C)c1 + CO[C]=O; 4.681
C-C: [CH2]C + COC(=O)c1c[c]cc(N(C)C)c1; 4.428
C-H: [CH2]Cc1cc(C(=O)OC)cc(N(C)C)c1 + [H]; 4.409
C-O: CCc1cc([C]=O)cc(N(C)C)c1 + C[O]; 4.343
C-H: [CH2]OC(=O)c1cc(CC)cc(N(C)C)c1 + [H]; 4.288
C-N: CCc1c[c]cc(C(=O)OC)c1 + C[N]C; 4.119
C-H: [CH2]N(C)c1cc(CC)cc(C(=O)OC)c1 + [H]; 3.903
C-H: C[CH]c1cc(C(=O)OC)cc(N(C)C)c1 + [H]; 3.814
C-O: CCc1cc(C([O])=O)cc(N(C)C)c1 + [CH3]; 3.763
C-C: [CH3] + [CH2]c1cc(C(=O)OC)cc(N(C)C)c1; 3.384
C-N: CCc1cc([N]C)cc(C(=O)OC)c1 + [CH3]; 3.056